## Conformers (calculated, isolated molecules, atoms numbered as in the SMILES, hydrogens last, from a machine-learned potential, ±0.1 kcal/mol)

### C=CC/C=C/[C@@H](CC)OC=C

conformer	shape	relative energy (kcal/mol)
1	C1-C2-C3-C4 -118°; C2-C3-C4-C5 -117°; C4-C5-C6-C7 111°; C5-C6-C7-C8 -178°; C5-C6-O9-C10 77°	0.00
2	C1-C2-C3-C4 -6°; C2-C3-C4-C5 116°; C4-C5-C6-C7 114°; C5-C6-C7-C8 -65°; C5-C6-O9-C10 78°	0.23
3	C1-C2-C3-C4 117°; C2-C3-C4-C5 117°; C4-C5-C6-C7 111°; C5-C6-C7-C8 -66°; C5-C6-O9-C10 76°	0.23
4	C1-C2-C3-C4 -10°; C2-C3-C4-C5 116°; C4-C5-C6-C7 110°; C5-C6-C7-C8 -178°; C5-C6-O9-C10 77°	0.26
5	C1-C2-C3-C4 -122°; C2-C3-C4-C5 118°; C4-C5-C6-C7 -114°; C5-C6-C7-C8 -173°; C5-C6-O9-C10 81°	0.69

### C=CC/C=C\[C@@H](CC)OC=C

conformer	shape	relative energy (kcal/mol)
1	C1-C2-C3-C4 8°; C2-C3-C4-C5 -102°; C4-C5-C6-C7 100°; C5-C6-C7-C8 -179°; C5-C6-O9-C10 76°	0.00
2	C1-C2-C3-C4 7°; C2-C3-C4-C5 -120°; C4-C5-C6-C7 108°; C5-C6-C7-C8 -69°; C5-C6-O9-C10 76°	0.17
3	C1-C2-C3-C4 117°; C2-C3-C4-C5 124°; C4-C5-C6-C7 100°; C5-C6-C7-C8 -179°; C5-C6-O9-C10 76°	0.32
4	C1-C2-C3-C4 121°; C2-C3-C4-C5 -88°; C4-C5-C6-C7 102°; C5-C6-C7-C8 -176°; C5-C6-O9-C10 76°	0.33
5	C1-C2-C3-C4 118°; C2-C3-C4-C5 109°; C4-C5-C6-C7 108°; C5-C6-C7-C8 -74°; C5-C6-O9-C10 158°	1.27

### COC(=O)CC(=O)N(C)CC(F)(F)F

conformer	shape	relative energy (kcal/mol)
1	C1-O2-C3-O4 0°; O2-C3-C5-C6 -136°; C3-C5-C6-O7 96°; C5-C6-N8-C9 178°; C6-N8-C10-C11 -99°	0.00
2	C1-O2-C3-O4 0°; O2-C3-C5-C6 -154°; C3-C5-C6-O7 94°; C5-C6-N8-C9 3°; C6-N8-C10-C11 104°	0.16
3	C1-O2-C3-O4 0°; O2-C3-C5-C6 -35°; C3-C5-C6-O7 119°; C5-C6-N8-C9 5°; C6-N8-C10-C11 -98°	0.38
4	C1-O2-C3-O4 -1°; O2-C3-C5-C6 -93°; C3-C5-C6-O7 94°; C5-C6-N8-C9 -1°; C6-N8-C10-C11 100°	0.46
5	C1-O2-C3-O4 0°; O2-C3-C5-C6 -161°; C3-C5-C6-O7 106°; C5-C6-N8-C9 7°; C6-N8-C10-C11 -97°	0.65